Calculated proton affinities (gas phase, 298.15 K, machine-learned potential, ±2 kJ/mol)

C=C(COC=COC(C)=O)S(C)=O

ion formed	atom	proton affinity (kJ/mol)
C=C(COC=COC(C)=O)S(C)=[OH+]	O	929.4

C=C(COC=COC(C)=O)SC

ion formed	atom	proton affinity (kJ/mol)
C=C(COC=COC(C)=[OH+])SC	O	868.0
C=C(COC=COC(C)=O)[SH+]C	S	861.4
C=C(C[OH+]C=COC(C)=O)SC	O	822.9
C=C(COC=C[OH+]C(C)=O)SC	O	771.1

C=C(COC=COC(C)=O)c1ccncc1

ion formed	atom	proton affinity (kJ/mol)
C=C(COC=COC(C)=O)c1cc[nH+]cc1	N	968.9
C=C(COC=COC(C)=[OH+])c1ccncc1	O	874.5
C=C(COC=C[OH+]C(C)=O)c1ccncc1	O	793.3